Conformers, computed (isolated molecules, atoms numbered as in the SMILES, hydrogens last, ±0.4 kJ/mol)

**O=C(N[C@@H]1CCCCCN1)[C@@H]1CCCS[C@H]2CN[C@@H]21**

conformer,shape,energy above the lowest (kJ/mol)
1,O1-C2-N3-C4 8°; C2-N3-C4-C5 -172°; O1-C2-C11-C12 3°; hydrogen bond N3-H···N18 2.05 Å,0.0
2,O1-C2-N3-C4 5°; C2-N3-C4-C5 -174°; O1-C2-C11-C12 -8°; hydrogen bond N3-H···N18 1.98 Å,1.7
3,O1-C2-N3-C4 5°; C2-N3-C4-C5 -174°; O1-C2-C11-C12 1°; hydrogen bond N3-H···N18 2.05 Å,7.8
4,O1-C2-N3-C4 22°; C2-N3-C4-C5 -143°; O1-C2-C11-C12 43°,8.6
5,O1-C2-N3-C4 -2°; C2-N3-C4-C5 -85°; O1-C2-C11-C12 -15°; hydrogen bond N3-H···N18 2.01 Å,11.0

**O=C(N[C@@H]1CCCCCN1)[C@H]1CCCS[C@@H]2CN[C@@H]12**

conformer,shape,energy above the lowest (kJ/mol)
1,O1-C2-N3-C4 -4°; C2-N3-C4-C5 -75°; O1-C2-C11-C12 7°; hydrogen bond N3-H···N18 2.03 Å,0.0
2,O1-C2-N3-C4 3°; C2-N3-C4-C5 -74°; O1-C2-C11-C12 15°; hydrogen bond N3-H···N18 2.03 Å,0.6
3,O1-C2-N3-C4 -3°; C2-N3-C4-C5 -72°; O1-C2-C11-C12 9°; hydrogen bond N3-H···N18 2.03 Å,0.8
4,O1-C2-N3-C4 7°; C2-N3-C4-C5 -77°; O1-C2-C11-C12 60°; hydrogen bond N3-H···N18 1.93 Å,7.6
5,O1-C2-N3-C4 -6°; C2-N3-C4-C5 -81°; O1-C2-C11-C12 -42°,15.8